Bond dissociation enthalpies (calculated, isolated molecules, 298.15 K, machine-learned potential, ±0.02 eV)

**CC(=O)OC(CC#N)Cc1ccccc1**

| bond | radicals formed | bond dissociation enthalpy (eV) |
| --- | --- | --- |
| C-C | [CH2]C(Cc1ccccc1)OC(C)=O + [C]#N | 5.301 |
| C-H | CC(=O)OC(CC#N)Cc1cc[c]cc1 + [H] | 4.901 |
| C-H | CC(=O)OC(CC#N)Cc1c[c]ccc1 + [H] | 4.888 |
| C-H | CC(=O)OC(CC#N)Cc1[c]cccc1 + [H] | 4.879 |
| C-C | [CH2]C(CC#N)OC(C)=O + [c]1ccccc1 | 4.590 |
| C-O | C[C]=O + N#CCC([O])Cc1ccccc1 | 4.397 |
| C-H | CC(=O)O[C](CC#N)Cc1ccccc1 + [H] | 4.357 |
| C-H | [CH2]C(=O)OC(CC#N)Cc1ccccc1 + [H] | 4.274 |
| C-C | [CH3] + N#CCC(Cc1ccccc1)O[C]=O | 4.144 |
| C-H | CC(=O)OC([CH]C#N)Cc1ccccc1 + [H] | 4.136 |
| C-O | CC([O])=O + N#CC[CH]Cc1ccccc1 | 3.956 |
| C-H | CC(=O)OC([CH]c1ccccc1)CC#N + [H] | 3.947 |
| C-C | CC(=O)O[CH]Cc1ccccc1 + [CH2]C#N | 3.646 |
| C-C | CC(=O)O[CH]CC#N + [CH2]c1ccccc1 | 3.501 |

**CN(C)c1ccoc1**

| bond | radicals formed | bond dissociation enthalpy (eV) |
| --- | --- | --- |
| C-H | CN(C)c1[c]occ1 + [H] | 5.188 |
| C-H | CN(C)c1[c]coc1 + [H] | 5.181 |
| C-H | CN(C)c1c[c]oc1 + [H] | 5.170 |
| C-N | C[N]C + [c]1ccoc1 | 4.343 |
| C-H | [CH2]N(C)c1ccoc1 + [H] | 3.973 |
| C-N | [CH3] + C[N]c1ccoc1 | 2.971 |

**CN(C)c1cnsc1**

| bond | radicals formed | bond dissociation enthalpy (eV) |
| --- | --- | --- |
| C-H | CN(C)c1[c]snc1 + [H] | 5.070 |
| C-H | CN(C)c1[c]nsc1 + [H] | 4.743 |
| C-N | C[N]C + [c]1cnsc1 | 4.217 |
| C-H | [CH2]N(C)c1cnsc1 + [H] | 3.966 |
| C-N | [CH3] + C[N]c1cnsc1 | 3.008 |